## Enthalpies of homolysis, computed (gas phase, 298.15 K, from a machine-learned potential, ±0.5 kcal/mol)

### NCc1coc(F)n1

bond: radicals formed; enthalpy of homolysis (kcal/mol)
- C-N: amino radical ([NH2]) + [CH2]c1coc(F)n1; 74.3
- C-H: N[CH]c1coc(F)n1 + hydrogen atom ([H]); 80.7
- N-H: [NH]Cc1coc(F)n1 + hydrogen atom ([H]); 101.1
- C-C: [CH2]N + Fc1n[c]co1; 104.7
- C-H: NCc1[c]oc(F)n1 + hydrogen atom ([H]); 122.4
- C-F: NCc1co[c]n1 + fluorine atom ([F]); 131.2

### NCc1coc(N)n1

- C-N: amino radical ([NH2]) + [CH2]c1coc(N)n1; 73.8
- C-H: N[CH]c1coc(N)n1 + hydrogen atom ([H]); 80.9
- N-H: [NH]c1nc(CN)co1 + hydrogen atom ([H]); 88.7
- N-H: [NH]Cc1coc(N)n1 + hydrogen atom ([H]); 100.6
- C-C: [CH2]N + Nc1n[c]co1; 103.8
- C-N: NCc1co[c]n1 + amino radical ([NH2]); 115.1
- C-H: NCc1[c]oc(N)n1 + hydrogen atom ([H]); 121.9

### NCc1coc(O)n1

- C-N: amino radical ([NH2]) + [CH2]c1coc(O)n1; 73.8
- O-H: NCc1coc([O])n1 + hydrogen atom ([H]); 77.5
- C-H: N[CH]c1coc(O)n1 + hydrogen atom ([H]); 80.9
- N-H: [NH]Cc1coc(O)n1 + hydrogen atom ([H]); 100.8
- C-C: [CH2]N + Oc1n[c]co1; 104.1
- C-O: NCc1co[c]n1 + hydroxyl radical ([OH]); 121.6
- C-H: NCc1[c]oc(O)n1 + hydrogen atom ([H]); 122.2

### NCc1coc(S)n1

- C-N: amino radical ([NH2]) + [CH2]c1coc(S)n1; 74.4
- S-H: NCc1coc([S])n1 + hydrogen atom ([H]); 79.4
- C-H: N[CH]c1coc(S)n1 + hydrogen atom ([H]); 81.2
- C-S: NCc1co[c]n1 + sulfanyl radical ([SH]); 93.6
- N-H: [NH]Cc1coc(S)n1 + hydrogen atom ([H]); 100.9
- C-C: [CH2]N + Sc1n[c]co1; 104.0
- C-H: NCc1[c]oc(S)n1 + hydrogen atom ([H]); 121.9

### NCc1nc(Br)co1

- C-N: amino radical ([NH2]) + [CH2]c1nc(Br)co1; 73.3
- C-H: N[CH]c1nc(Br)co1 + hydrogen atom ([H]); 78.5
- C-Br: NCc1n[c]co1 + bromine atom ([Br]); 85.3
- N-H: [NH]Cc1nc(Br)co1 + hydrogen atom ([H]); 101.3
- C-C: [CH2]N + Brc1co[c]n1; 106.1
- C-H: NCc1nc(Br)[c]o1 + hydrogen atom ([H]); 122.7

### NCc1nc(O)co1

- C-N: amino radical ([NH2]) + [CH2]c1nc(O)co1; 71.3
- C-H: N[CH]c1nc(O)co1 + hydrogen atom ([H]); 78.2
- O-H: NCc1nc([O])co1 + hydrogen atom ([H]); 81.6
- N-H: [NH]Cc1nc(O)co1 + hydrogen atom ([H]); 101.0
- C-C: [CH2]N + Oc1co[c]n1; 105.3
- C-O: NCc1n[c]co1 + hydroxyl radical ([OH]); 117.6
- C-H: NCc1nc(O)[c]o1 + hydrogen atom ([H]); 123.1

### NCc1nc(S)co1

- C-N: amino radical ([NH2]) + [CH2]c1nc(S)co1; 73.1
- S-H: NCc1nc([S])co1 + hydrogen atom ([H]); 78.4
- C-H: N[CH]c1nc(S)co1 + hydrogen atom ([H]); 78.9
- C-S: NCc1n[c]co1 + sulfanyl radical ([SH]); 93.3
- N-H: [NH]Cc1nc(S)co1 + hydrogen atom ([H]); 101.1
- C-C: [CH2]N + Sc1co[c]n1; 105.2
- C-H: NCc1nc(S)[c]o1 + hydrogen atom ([H]); 121.9

### NCc1ncco1

- C-N: amino radical ([NH2]) + [CH2]c1ncco1; 73.6
- C-H: N[CH]c1ncco1 + hydrogen atom ([H]); 79.3
- N-H: [NH]Cc1ncco1 + hydrogen atom ([H]); 100.9
- C-C: [CH2]N + [c]1ncco1; 105.3
- C-H: NCc1n[c]co1 + hydrogen atom ([H]); 119.0
- C-H: NCc1nc[c]o1 + hydrogen atom ([H]); 121.0